**Conformers, computed (gas phase, atoms numbered as in the SMILES, hydrogens last, ±0.4 kJ/mol)**

COC(=O)[C@H]1C[C@@H]2NCC[C@H]2O1:

{"conformer": "1", "shape": "C1-O2-C3-O4 1°; O2-C3-C5-C6 90°", "delta_e_kj_per_mol": 0.00}
{"conformer": "2", "shape": "C1-O2-C3-O4 -3°; O2-C3-C5-C6 166°", "delta_e_kj_per_mol": 0.52}
{"conformer": "3", "shape": "C1-O2-C3-O4 2°; O2-C3-C5-C6 -79°", "delta_e_kj_per_mol": 1.64}
{"conformer": "4", "shape": "C1-O2-C3-O4 2°; O2-C3-C5-C6 89°", "delta_e_kj_per_mol": 3.59}
{"conformer": "5", "shape": "C1-O2-C3-O4 1°; O2-C3-C5-C6 -83°", "delta_e_kj_per_mol": 4.60}

COC(=O)[C@H]1C[C@@H]2NCC[C@@H]2O1:

{"conformer": "1", "shape": "C1-O2-C3-O4 1°; O2-C3-C5-C6 82°", "delta_e_kj_per_mol": 0.00}
{"conformer": "2", "shape": "C1-O2-C3-O4 1°; O2-C3-C5-C6 86°", "delta_e_kj_per_mol": 0.63}
{"conformer": "3", "shape": "C1-O2-C3-O4 1°; O2-C3-C5-C6 91°", "delta_e_kj_per_mol": 1.87}
{"conformer": "4", "shape": "C1-O2-C3-O4 1°; O2-C3-C5-C6 -99°", "delta_e_kj_per_mol": 5.20}
{"conformer": "5", "shape": "C1-O2-C3-O4 -1°; O2-C3-C5-C6 -152°", "delta_e_kj_per_mol": 5.59}

COC(=O)[C@H]1C[C@H]2OC[C@H]2CCS[C@H]1C(=O)Nc1ncsn1:

{"conformer": "1", "shape": "C1-O2-C3-O4 -1°; O2-C3-C5-C6 56°; S13-C14-C15-O16 166°; C14-C15-N17-C18 -180°; C15-N17-C18-N19 -172°", "delta_e_kj_per_mol": 0.00}
{"conformer": "2", "shape": "C1-O2-C3-O4 2°; O2-C3-C5-C6 19°; S13-C14-C15-O16 122°; C14-C15-N17-C18 -179°; C15-N17-C18-N19 175°", "delta_e_kj_per_mol": 7.99}
{"conformer": "3", "shape": "C1-O2-C3-O4 7°; O2-C3-C5-C6 -82°; S13-C14-C15-O16 98°; C14-C15-N17-C18 -10°; C15-N17-C18-N19 176°", "delta_e_kj_per_mol": 8.47}
{"conformer": "4", "shape": "C1-O2-C3-O4 -7°; O2-C3-C5-C6 147°; S13-C14-C15-O16 33°; C14-C15-N17-C18 2°; C15-N17-C18-N19 179°", "delta_e_kj_per_mol": 10.18}
{"conformer": "5", "shape": "C1-O2-C3-O4 0°; O2-C3-C5-C6 61°; S13-C14-C15-O16 -133°; C14-C15-N17-C18 -178°; C15-N17-C18-N19 -174°; hydrogen bond N17-H···O4 2.02 Å", "delta_e_kj_per_mol": 10.25}

COC(=O)[C@H]1C[C@H]2OC[C@@H]2CCS[C@H]1C(=O)Nc1ncsn1:

{"conformer": "1", "shape": "C1-O2-C3-O4 1°; O2-C3-C5-C6 49°; S13-C14-C15-O16 110°; C14-C15-N17-C18 175°; C15-N17-C18-N19 -177°", "delta_e_kj_per_mol": 0.00}
{"conformer": "2", "shape": "C1-O2-C3-O4 -1°; O2-C3-C5-C6 -118°; S13-C14-C15-O16 100°; C14-C15-N17-C18 1°; C15-N17-C18-N19 -24°", "delta_e_kj_per_mol": 1.59}
{"conformer": "3", "shape": "C1-O2-C3-O4 1°; O2-C3-C5-C6 53°; S13-C14-C15-O16 65°; C14-C15-N17-C18 180°; C15-N17-C18-N19 -44°; hydrogen bond N17-H···O4 2.26 Å", "delta_e_kj_per_mol": 3.30}
{"conformer": "4", "shape": "C1-O2-C3-O4 -3°; O2-C3-C5-C6 -142°; S13-C14-C15-O16 118°; C14-C15-N17-C18 178°; C15-N17-C18-N19 -174°", "delta_e_kj_per_mol": 5.20}
{"conformer": "5", "shape": "C1-O2-C3-O4 -2°; O2-C3-C5-C6 154°; S13-C14-C15-O16 93°; C14-C15-N17-C18 1°; C15-N17-C18-N19 -16°", "delta_e_kj_per_mol": 6.44}